Calculated conformers (gas phase, atoms numbered as in the SMILES, hydrogens last, ±0.004 eV):

**C=C[C@H]1C[C@H](OCc2cnccc2C(C)=O)[C@H](N)N1**

conformer: shape | relative energy (eV)
- 1: C1-C2-C3-C4 120°; C4-C5-O6-C7 80°; C5-O6-C7-C8 73°; O6-C7-C8-C9 -142°; C12-C13-C14-C15 -116° | 0.000
- 2: C1-C2-C3-C4 120°; C4-C5-O6-C7 76°; C5-O6-C7-C8 70°; O6-C7-C8-C9 -133°; C12-C13-C14-C15 -127° | 0.017
- 3: C1-C2-C3-C4 -114°; C4-C5-O6-C7 171°; C5-O6-C7-C8 -177°; O6-C7-C8-C9 2°; C12-C13-C14-C15 -2° | 0.020
- 4: C1-C2-C3-C4 -127°; C4-C5-O6-C7 154°; C5-O6-C7-C8 175°; O6-C7-C8-C9 6°; C12-C13-C14-C15 -12° | 0.031
- 5: C1-C2-C3-C4 128°; C4-C5-O6-C7 170°; C5-O6-C7-C8 -155°; O6-C7-C8-C9 -126°; C12-C13-C14-C15 58° | 0.036

**C=C[C@H]1C[C@@H](OCc2cnccc2C(C)=O)[C@H](N)N1**

- 1: C1-C2-C3-C4 124°; C4-C5-O6-C7 -164°; C5-O6-C7-C8 152°; O6-C7-C8-C9 129°; C12-C13-C14-C15 -58° | 0.000
- 2: C1-C2-C3-C4 125°; C4-C5-O6-C7 -76°; C5-O6-C7-C8 -72°; O6-C7-C8-C9 119°; C12-C13-C14-C15 -57° | 0.019
- 3: C1-C2-C3-C4 125°; C4-C5-O6-C7 -168°; C5-O6-C7-C8 68°; O6-C7-C8-C9 -121°; C12-C13-C14-C15 58° | 0.043
- 4: C1-C2-C3-C4 -111°; C4-C5-O6-C7 -170°; C5-O6-C7-C8 65°; O6-C7-C8-C9 -133°; C12-C13-C14-C15 -129° | 0.044
- 5: C1-C2-C3-C4 114°; C4-C5-O6-C7 -81°; C5-O6-C7-C8 74°; O6-C7-C8-C9 -128°; C12-C13-C14-C15 -136° | 0.105

**C=C[C@H]1C[C@H](P(C)C)[C@](C)(O)C1**

- 1: C1-C2-C3-C4 123°; C4-C5-P6-C7 150°; C5-C9-O11-H29 51° | 0.000
- 2: C1-C2-C3-C4 -127°; C4-C5-P6-C7 49°; C5-C9-O11-H29 51° | 0.032
- 3: C1-C2-C3-C4 -3°; C4-C5-P6-C7 48°; C5-C9-O11-H29 51° | 0.054
- 4: C1-C2-C3-C4 120°; C4-C5-P6-C7 65°; C5-C9-O11-H29 4° | 0.056

**C=C[C@H]1C[C@H](P(C)C)[C@@](C)(O)C1**

- 1: C1-C2-C3-C4 122°; C4-C5-P6-C7 65°; C5-C9-O11-H29 -179° | 0.000
- 2: C1-C2-C3-C4 122°; C4-C5-P6-C7 -30°; C5-C9-O11-H29 -61° | 0.012
- 3: C1-C2-C3-C4 -126°; C4-C5-P6-C7 167°; C5-C9-O11-H29 61° | 0.030

**C=C[C@H]1C[C@@H](P(C)C)[C@](C)(O)C1**

- 1: C1-C2-C3-C4 119°; C4-C5-P6-C7 -71°; C5-C9-O11-H29 63° | 0.000
- 2: C1-C2-C3-C4 122°; C4-C5-P6-C7 -166°; C5-C9-O11-H29 65° | 0.011
- 3: C1-C2-C3-C4 2°; C4-C5-P6-C7 -61°; C5-C9-O11-H29 177° | 0.025
- 4: C1-C2-C3-C4 5°; C4-C5-P6-C7 31°; C5-C9-O11-H29 63° | 0.031
- 5: C1-C2-C3-C4 117°; C4-C5-P6-C7 -74°; C5-C9-O11-H29 75° | 0.032

**C=C[C@H]1C[C@@H](P(C)C)[C@@](C)(O)C1**

- 1: C1-C2-C3-C4 117°; C4-C5-P6-C7 -148°; C5-C9-O11-H29 -53° | 0.000
- 2: C1-C2-C3-C4 121°; C4-C5-P6-C7 -74°; C5-C9-O11-H29 -72° | 0.023
- 3: C1-C2-C3-C4 -123°; C4-C5-P6-C7 -73°; C5-C9-O11-H29 -71° | 0.060
- 4: C1-C2-C3-C4 3°; C4-C5-P6-C7 -76°; C5-C9-O11-H29 -71° | 0.064
- 5: C1-C2-C3-C4 5°; C4-C5-P6-C7 -146°; C5-C9-O11-H29 -52° | 0.076